Bond lengths and angles, calculated (isolated molecules, atoms numbered as in the SMILES, hydrogens last):

C[C@@H](O)Cc1cc(Cl)c(O)c([N+](=O)[O-])c1/C=C(/CN)c1c[nH]nn1:

bond	length (Å)
C1-C2	1.516
C2-O3	1.424
C2-C4	1.524
C4-C5	1.504
C5:C6	1.396
C6:C7	1.381
C7-Cl8	1.720
C7:C9	1.400
C9-O10	1.336
C9:C11	1.404
C11-N12	1.459
N12=O13	1.240
N12-O14	1.213
C11:C15	1.405
C15-C16	1.481
C16=C17	1.341
C17-C18	1.512
C18-N19	1.459
C17-C20	1.466
C20:C21	1.381
C21:N22	1.348
N22:N23	1.338
N23:N24	1.298
C15:C5	1.396
N24:C20	1.372
C1-H25	1.090
C1-H26	1.090
C1-H27	1.089
C2-H28	1.097
O3-H29	0.959
C4-H30	1.090
C4-H31	1.091
C6-H32	1.082
O10-H33	0.973
C16-H34	1.082
C18-H35	1.089
C18-H36	1.090
N19-H37	1.012
N19-H38	1.012
C21-H39	1.073
N22-H40	1.004

angle	value (degrees)
C1-C2-O3	111.2
C1-C2-C4	111.5
O3-C2-C4	106.4
C2-C4-C5	112.4
C4-C5-C6	119.0
C4-C5-C15	121.8
C6-C5-C15	119.2
C5-C6-C7	121.8
C6-C7-Cl8	120.3
C6-C7-C9	120.8
Cl8-C7-C9	118.9
C7-C9-O10	118.4
C7-C9-C11	116.7
O10-C9-C11	124.9

C[C@@H](O)Cc1ccnc(O)c1:

bond	length (Å)
C1-C2	1.511
C2-O3	1.420
C2-C4	1.531
C4-C5	1.500
C5:C6	1.402
C6:C7	1.381
C7:N8	1.342
N8:C9	1.320
C9-O10	1.348
C9:C11	1.398
C11:C5	1.385
C1-H12	1.089
C1-H13	1.089
C1-H14	1.088
C2-H15	1.096
O3-H16	0.961
C4-H17	1.091
C4-H18	1.091
C6-H19	1.081
C7-H20	1.082
O10-H21	0.964
C11-H22	1.080

angle	value (degrees)
C1-C2-O3	106.6
C1-C2-C4	111.5
O3-C2-C4	111.1
C2-C4-C5	111.5
C4-C5-C6	120.9
C4-C5-C11	121.2
C6-C5-C11	117.9
C5-C6-C7	119.0
C6-C7-N8	123.6
C7-N8-C9	116.8
N8-C9-O10	117.4
N8-C9-C11	124.5
O10-C9-C11	118.1
C9-C11-C5	118.2